Proton affinities (calculated, gas phase, 298.15 K, ±0.02 eV)

CS(=O)(=O)CNC(=O)OCF

ion formed: atom, proton affinity (eV)
CS(=O)(=O)CNC(=[OH+])OCF: O, 8.735

C=CC(COC)NC=CCN

C=CC(COC)[NH2+]C=CCN: N, 10.203
C=CC(COC)NC=CC[NH3+]: N, 10.099

N#Cc1ccc(N2CC2)cc1

N#Cc1ccc([NH+]2CC2)cc1: N, 9.166
[NH+]#Cc1ccc(N2CC2)cc1: N, 8.744

CCc1ccccc1C=O

CCc1ccccc1C=[OH+]: O, 8.781

COc1cc(N(C)C)oc1Cc1ccccc1

COc1cc([NH+](C)C)oc1Cc1ccccc1: N, 9.571
C[OH+]c1cc(N(C)C)oc1Cc1ccccc1: O, 8.902

CC(C)(C)CC(=O)OCS

CC(C)(C)CC(=[OH+])OCS: O, 8.683
CC(C)(C)CC(=O)OC[SH2+]: S, 8.159
CC(C)(C)CC(=O)[OH+]CS: O, 7.933

COCC(=O)c1cccc(Cc2ccccc2)c1

COCC(=[OH+])c1cccc(Cc2ccccc2)c1: O, 9.437

Nc1ccc(CC(=O)CO)cc1

[NH3+]c1ccc(CC(=O)CO)cc1: N, 9.089
Nc1ccc(CC(=[OH+])CO)cc1: O, 8.966

Cc1ccc(C2NC(=O)C2CN)cc1

Cc1ccc(C2NC(=O)C2C[NH3+])cc1: N, 9.824
Cc1ccc(C2NC(=[OH+])C2CN)cc1: O, 9.568

NCc1ccc(O)cn1

NCc1ccc(O)c[nH+]1: N, 10.148
[NH3+]Cc1ccc(O)cn1: N, 9.913
NCc1ccc([OH2+])cn1: O, 7.612